Bond dissociation enthalpy by substituent (calculated, gas phase, 298.15 K, ±1.9 kJ/mol):

substituent	molecule	product	bond dissociation enthalpy (kJ/mol)
aminomethyl	NCCC(N)CCN	NCC[C](N)CCN + [H]	377
trifluoromethyl	NCCC(N)CC(F)(F)F	NCC[C](N)CC(F)(F)F + [H]	372
ethynyl	C#CCC(N)CCN	C#CC[C](N)CCN + [H]	383
methoxy	COCC(N)CCN	COC[C](N)CCN + [H]	378
vinyl	C=CCC(N)CCN	C=CC[C](N)CCN + [H]	376